Conformers, computed (gas phase, atoms numbered as in the SMILES, hydrogens last, from a machine-learned potential, ±0.004 eV)

**C=CC=C=CB(O)O**

conformer: shape | relative energy (eV)
1: C1-C2-C3-C4 180°; C4-C5-B6-O7 0°; C5-B6-O7-H14 0°; C5-B6-O8-H15 -180° | 0.000
2: C1-C2-C3-C4 0°; C4-C5-B6-O7 2°; C5-B6-O7-H14 0°; C5-B6-O8-H15 -180° | 0.095
3: C1-C2-C3-C4 -10°; C4-C5-B6-O7 -1°; C5-B6-O7-H14 0°; C5-B6-O8-H15 0° | 0.196
4: C1-C2-C3-C4 179°; C4-C5-B6-O7 180°; C5-B6-O7-H14 180°; C5-B6-O8-H15 -180° | 0.199

**CS[C@H]1CC[C@H]1Cl**

1: C1-S2-C3-C4 178° | 0.000
2: C1-S2-C3-C4 74° | 0.032
3: C1-S2-C3-C4 -46° | 0.056
4: C1-S2-C3-C4 -32° | 0.067
5: C1-S2-C3-C4 79° | 0.077